Calculated forces (±9 meV/Å), one bond to hydrogen stretched or pressed. Atoms in the order of the SMILES, hydrogens last

molecule,bond,relaxed length (Å),length (Å),"force on H, away from its neighbour (meV/Å)",energy above the relaxed shape (meV)
C(=CCCc1ccccc1)=C[C@H]1CO1,C13–H28,1.083,0.953,6613,378
N#CC/C=C\Cc1ccco1,C5–H15,1.083,1.406,-4671,1021